# Calculated reaction energies (gas phase, 298.15 K, ±0.7 kcal/mol)

reaction: ΔH (kcal/mol)
COC(=O)C(C)CC#N + water (O) ⇌ COC(=O)C(C)CC(N)=O: -18.5
COC(=O)C(C)CC#N + water (O) ⇌ CC(CC#N)C(=O)O + methanol (CO): 5.2
COC(=O)C(C)CC#N + chlorine (ClCl) ⇌ COC(=O)C(C)(Cl)CC#N + hydrogen chloride (Cl): -26.8
COC(=O)C(C)CC#N + methane (C) ⇌ hydrogen cyanide (C#N) + CCC(C)C(=O)OC: 9.6
COC(=O)C(C)CC#N + chlorine (ClCl) ⇌ COC(=O)C(CCl)CC#N + hydrogen chloride (Cl): -26.6
COC(=O)C(C)CC#N + methane (C) ⇌ CCCC#N + methyl acetate (COC(C)=O): 2.9
CCCNC(=O)NCO + methane (C) ⇌ propane (CCC) + CNC(=O)NCO: 4.4
CCCNC(=O)NCO + water (O) ⇌ CCCN + O=C(O)NCO: 4.8
CCCNC(=O)NCO + chlorine (ClCl) ⇌ CCCNC(=O)NC(O)Cl + hydrogen chloride (Cl): -29.4
CCCNC(=O)NCO ⇌ CCCNC(=O)NC=O + hydrogen ([H][H]): 5.0
CCCNC(=O)NCO + water (O) ⇌ CCCNC(=O)O + NCO: 3.9
CCCNC(=O)NCO + methane (C) ⇌ ethane (CC) + CCNC(=O)NCO: 2.3
CCCNC(=O)NCO + chlorine (ClCl) ⇌ O=C(NCO)NCCCCl + hydrogen chloride (Cl): -29.4
CS(=O)(=O)COC(=O)C(N)C1CC1 + methane (C) ⇌ CC(=O)OCS(C)(=O)=O + aminomethylcyclopropane (NCC1CC1): 4.9
CS(=O)(=O)COC(=O)C(N)C1CC1 + hydrogen ([H][H]) ⇌ CC(C)C(N)C(=O)OCS(C)(=O)=O: -38.0
CS(=O)(=O)COC(=O)C(N)C1CC1 + water (O) ⇌ CS(=O)(=O)CO + NC(C(=O)O)C1CC1: 0.2
CS(=O)(=O)COC(=O)C(N)C1CC1 + hydrogen ([H][H]) ⇌ CCCC(N)C(=O)OCS(C)(=O)=O: -35.9
CS(=O)(=O)COC(=O)C(N)C1CC1 + chlorine (ClCl) ⇌ CS(=O)(=O)COC(=O)C(N)C1CC1Cl + hydrogen chloride (Cl): -27.8
CS(=O)(=O)COC(=O)C(N)C1CC1 + chlorine (ClCl) ⇌ NC(C(=O)OCS(=O)(=O)CCl)C1CC1 + hydrogen chloride (Cl): -21.7
CS(=O)(=O)COC(=O)C(N)C1CC1 + methane (C) ⇌ CC(N)C1CC1 + CS(=O)(=O)COC=O: 9.7
NC(=O)c1cc(CO)on1 + chlorine (ClCl) ⇌ NC(=O)c1noc(CO)c1Cl + hydrogen chloride (Cl): -22.2
NC(=O)c1cc(CO)on1 + water (O) ⇌ ammonia (N) + O=C(O)c1cc(CO)on1: 5.7
NC(=O)c1cc(CO)on1 + nitric acid (O[N+](=O)[O-]) ⇌ NC(=O)c1noc(CO)c1[N+](=O)[O-] + water (O): -20.2
NC(=O)c1cc(CO)on1 ⇌ NC(=O)c1cc(C=O)on1 + hydrogen ([H][H]): 18.8
NC(=O)c1cc(CO)on1 + methane (C) ⇌ methanol (CO) + Cc1cc(C(N)=O)no1: 2.1
NC(=O)c1cc(CO)on1 + chlorine (ClCl) ⇌ NC(=O)c1cc(C(O)Cl)on1 + hydrogen chloride (Cl): -30.2
NC(=O)c1cc(CO)on1 + methane (C) ⇌ Cc1cc(CO)on1 + formamide (NC=O): 6.9
CC(=O)C(N)C(=O)OCS(C)(=O)=O + water (O) ⇌ CC(=O)C(N)C(=O)O + CS(=O)(=O)CO: -2.7
CC(=O)C(N)C(=O)OCS(C)(=O)=O + methanol (CO) ⇌ COC(C)(O)C(N)C(=O)OCS(C)(=O)=O: -15.3
CC(=O)C(N)C(=O)OCS(C)(=O)=O + methylamine (CN) ⇌ CN=C(C)C(N)C(=O)OCS(C)(=O)=O + water (O): -2.4
CC(=O)C(N)C(=O)OCS(C)(=O)=O + chlorine (ClCl) ⇌ CC(=O)C(N)C(=O)OCS(=O)(=O)CCl + hydrogen chloride (Cl): -21.1
CC(=O)C(N)C(=O)OCS(C)(=O)=O + water (O) ⇌ CC(O)(O)C(N)C(=O)OCS(C)(=O)=O: -8.7
CC(=O)C(N)C(=O)OCS(C)(=O)=O + hydrogen cyanide (C#N) ⇌ CC(O)(C#N)C(N)C(=O)OCS(C)(=O)=O: -12.9
CC(=O)C(N)C(=O)OCS(C)(=O)=O + hydrogen ([H][H]) ⇌ CC(O)C(N)C(=O)OCS(C)(=O)=O: -19.0
CC(=O)C(N)C(=O)OCS(C)(=O)=O + chlorine (ClCl) ⇌ CS(=O)(=O)COC(=O)C(N)C(=O)CCl + hydrogen chloride (Cl): -24.5